# Calculated geometry and vibrations (gas phase, Å, at the energy minimum)

## CCN(C)c1cc(C(=O)OC)c(CS)nn1, C10H15N3O2S

Harmonic vibrations (cm^-1): 29, 41, 48, 69, 86, 108, 122, 133, 159, 164, 187, 205, 222, 255, 272, 306, 328, 356, 380, 390, 413, 454, 473, 533, 563, 621, 692, 704, 748, 770, 792, 797, 814, 823, 878, 908, 948, 1001, 1010, 1034, 1098, 1112, 1117, 1148, 1166, 1179, 1186, 1218, 1232, 1249, 1272, 1297, 1300, 1317, 1380, 1394, 1414, 1432, 1456, 1464, 1480, 1483, 1496, 1498, 1502, 1507, 1508, 1516, 1540, 1572, 1644, 1788, 2699, 3003, 3039, 3064, 3067, 3079, 3104, 3111, 3129, 3139, 3144, 3151, 3170, 3183, 3237
Zero-point energy: 6.765 eV
Entropy at 298.15 K (vibrations below 60 cm^-1 counted as 60): 560.3 J/(mol K)
Rotational constants (GHz): 0.693, 0.303, 0.232

31
CCN(C)c1cc(C(=O)OC)c(CS)nn1 C10H15N3O2S
N 2.1661 0.5408 0.4428
C 0.3082 0.6944 -0.9267
C 0.0082 -2.4530 1.1168
S 1.8555 -1.0027 3.6796
C 0.1240 2.7360 -2.2409
H -1.4547 3.7887 -1.1947
C -0.3657 3.7781 -1.2464
H 1.2091 2.7264 -2.2699
C -1.8654 -3.7574 1.5737
H 2.7618 -2.2413 1.9047
H -0.2411 2.9593 -3.2433
H -1.4958 -4.6035 1.0005
H 0.0296 3.5635 -0.2553
C 0.5063 -1.1644 0.5539
H -2.0421 1.7270 -3.0178
C 1.7379 -0.6058 0.9559
O -1.3277 -2.5335 1.0558
H 1.8816 0.3352 3.6977
H -2.9405 -3.6645 1.4760
H -1.7813 0.0366 -2.6105
C -1.7024 1.0562 -2.2337
H 3.5629 -0.6560 2.0095
H -2.3737 1.1619 -1.3756
C 2.6094 -1.1743 2.0308
H -1.5801 -3.8783 2.6150
N 1.4696 1.1920 -0.4850
H -1.1789 -0.8908 -0.7143
O 0.7077 -3.3313 1.5536
C -0.2267 -0.4998 -0.3953
H -0.0319 4.7725 -1.5402
N -0.3297 1.3882 -1.9167

## CCN(C)c1cc(CC(=O)OC)nnc1CCOC(C)(C)P(C)C, C17H30N3O3P

Harmonic vibrations (cm^-1): 12, 21, 30, 34, 40, 52, 58, 64, 83, 104, 115, 130, 144, 159, 169, 174, 185, 195, 204, 221, 229, 232, 240, 252, 258, 275, 290, 293, 302, 308, 325, 335, 348, 371, 374, 390, 429, 440, 454, 471, 489, 512, 549, 594, 631, 649, 660, 695, 727, 728, 746, 777, 801, 813, 820, 820, 863, 867, 883, 905, 912, 924, 940, 954, 959, 986, 989, 993, 1007, 1052, 1061, 1073, 1096, 1109, 1123, 1145, 1147, 1165, 1183, 1185, 1187, 1201, 1206, 1207, 1219, 1228, 1251, 1251, 1276, 1294, 1308, 1311, 1326, 1327, 1339, 1370, 1392, 1397, 1406, 1418, 1421, 1434, 1459, 1464, 1464, 1466, 1471, 1474, 1478, 1480, 1488, 1490, 1495, 1498, 1498, 1504, 1506, 1507, 1511, 1513, 1523, 1526, 1532, 1580, 1624, 1802, 2954, 2972, 3019, 3025, 3030, 3030, 3039, 3049, 3059, 3063, 3063, 3075, 3087, 3096, 3104, 3108, 3111, 3113, 3119, 3122, 3127, 3127, 3131, 3134, 3137, 3147, 3154, 3161, 3175, 3206
Zero-point energy: 12.535 eV
Entropy at 298.15 K (vibrations below 60 cm^-1 counted as 60): 758.1 J/(mol K)
Rotational constants (GHz): 0.246, 0.180, 0.137

54
CCN(C)c1cc(CC(=O)OC)nnc1CCOC(C)(C)P(C)C C17H30N3O3P
H -0.1626 -3.1458 2.2455
C -2.3963 0.3189 1.2899
H 3.2983 1.7682 3.5699
H 2.6688 -0.1998 0.4044
H -0.5352 2.6859 -3.3267
C 0.0912 2.0119 -3.8999
C -0.2477 -1.7516 -2.1342
H 0.9763 -1.4304 3.6509
C 2.4162 1.1277 3.5790
H 0.6206 2.7744 -0.8780
N -2.6217 -0.9575 0.6060
H 3.5178 3.0599 0.8304
C -0.3670 -1.9176 0.5252
H -4.4008 -2.9859 0.3041
C 2.6651 3.5154 1.3347
C 3.0570 0.2260 1.3281
O 0.7720 0.0153 2.1747
C -1.4979 -1.3787 -0.1342
H -3.6389 -2.7668 -1.2690
H -5.3109 -2.2665 -1.0304
N 0.7078 -2.3314 -0.1332
H 1.1417 2.1851 -3.6826
H -2.4322 1.1575 0.5816
H -1.4241 0.3331 1.7731
H 2.6936 0.1949 4.0726
O 1.2595 -0.1011 -4.9080
H -0.0789 2.1388 -4.9660
C -0.0612 -1.6559 -3.6227
H 2.9641 3.8370 2.3311
H -2.2290 -0.9289 -2.1099
H 1.8273 -1.7713 2.1254
H 1.6328 1.6126 4.1609
C 0.4033 -0.2932 -4.0864
H -3.1740 0.4622 2.0383
H 0.3953 1.0809 -0.4342
H 2.0241 1.6950 -0.7878
C -3.8895 -0.9409 -0.1147
H 2.3734 4.4054 0.7768
O -0.2879 0.6933 -3.4898
C -4.3320 -2.3233 -0.5567
C -0.2808 -2.0848 2.0194
H -4.6232 -0.5371 0.5832
H -3.8651 -0.2447 -0.9661
H 0.6814 -2.3785 -3.9460
C 1.9423 0.8474 2.1591
C -1.4207 -1.3221 -1.5112
H 3.5636 -0.5668 1.8801
H 3.8108 0.9736 1.0842
H -1.0035 -1.8618 -4.1341
P 1.1982 2.4109 1.4353
C 0.9270 -1.3405 2.5619
C 1.0621 1.9379 -0.3353
N 0.7859 -2.2441 -1.4629
H -1.1964 -1.7422 2.4942